# Calculated geometry and vibrations (isolated molecules, Å, at the energy minimum)

## CN1CCC[C@H]([N+](=O)[O-])[C@@]1(C)/C=N/O, C8H15N3O3

Vibrational wavenumbers, cm⁻¹: 47, 68, 92, 125, 146, 162, 211, 219, 236, 282, 310, 329, 347, 359, 393, 395, 406, 409, 468, 511, 526, 580, 616, 714, 762, 783, 841, 864, 901, 943, 952, 961, 982, 984, 1022, 1062, 1104, 1112, 1145, 1151, 1165, 1192, 1226, 1238, 1267, 1295, 1310, 1322, 1346, 1365, 1381, 1399, 1408, 1412, 1416, 1433, 1466, 1485, 1490, 1493, 1505, 1509, 1521, 1523, 1604, 1695, 2927, 2960, 3050, 3057, 3064, 3086, 3095, 3104, 3117, 3132, 3134, 3138, 3144, 3149, 3839
Zero-point energy: 152.9 kcal/mol
Entropy at 298.15 K (vibrations below 60 cm^-1 counted as 60): 483.3 J/(mol K)
Rotational constants (GHz): 0.870, 0.590, 0.536

29
CN1CCC[C@H]([N+](=O)[O-])[C@@]1(C)/C=N/O C8H15N3O3
C -0.815 2.333 -0.340
N 0.057 1.171 -0.394
C 1.193 1.328 0.509
C 2.276 0.319 0.180
C 1.719 -1.097 0.223
C 0.394 -1.258 -0.509
N 0.608 -1.383 -1.994
O -0.124 -2.165 -2.589
O 1.481 -0.714 -2.522
C -0.617 -0.122 -0.228
C -1.819 -0.225 -1.171
C -1.159 -0.290 1.180
N -1.008 -1.364 1.842
O -1.649 -1.274 3.086
H -0.209 3.215 -0.536
H -1.577 2.280 -1.111
H -1.308 2.481 0.632
H 0.889 1.235 1.566
H 1.577 2.338 0.376
H 2.666 0.537 -0.811
H 3.092 0.410 0.897
H 1.521 -1.382 1.257
H 2.436 -1.813 -0.178
H -0.078 -2.199 -0.242
H -2.167 -1.255 -1.210
H -2.639 0.399 -0.820
H -1.543 0.092 -2.175
H -1.729 0.534 1.604
H -1.468 -2.131 3.478

## CN1CCC[C@H]2CCC[C@]21C(=O)Nc1ccccc1, C16H22N2O

Vibrational wavenumbers, cm⁻¹: 29, 37, 66, 88, 111, 138, 177, 190, 192, 246, 250, 267, 295, 318, 349, 358, 382, 413, 416, 427, 484, 517, 547, 561, 574, 625, 671, 686, 697, 716, 745, 768, 789, 813, 838, 844, 848, 897, 909, 916, 920, 935, 945, 984, 995, 1002, 1004, 1016, 1044, 1051, 1056, 1074, 1093, 1104, 1108, 1125, 1148, 1159, 1172, 1173, 1195, 1198, 1226, 1235, 1252, 1259, 1266, 1269, 1304, 1306, 1316, 1326, 1341, 1345, 1350, 1356, 1369, 1383, 1400, 1413, 1462, 1476, 1478, 1488, 1494, 1497, 1499, 1511, 1517, 1521, 1533, 1568, 1640, 1653, 1741, 2934, 2985, 3022, 3034, 3044, 3054, 3060, 3067, 3069, 3078, 3079, 3089, 3106, 3117, 3121, 3131, 3167, 3185, 3194, 3209, 3252, 3538
Zero-point energy: 225.9 kcal/mol
Entropy at 298.15 K (vibrations below 60 cm^-1 counted as 60): 537.0 J/(mol K)
Rotational constants (GHz): 0.741, 0.235, 0.212

41
CN1CCC[C@H]2CCC[C@]21C(=O)Nc1ccccc1 C16H22N2O
C 2.308 1.103 -0.639
N 1.458 -0.042 -0.947
C 2.193 -0.982 -1.787
C 1.339 -2.174 -2.167
C 0.878 -2.882 -0.905
C 0.091 -1.933 -0.008
C -0.108 -2.516 1.389
C 1.209 -2.215 2.133
C 1.874 -1.045 1.378
C 0.884 -0.630 0.272
C -0.130 0.374 0.855
O -0.307 0.490 2.056
N -0.825 1.040 -0.106
C -1.858 1.976 0.041
C -2.396 2.337 1.277
C -3.428 3.269 1.322
C -3.931 3.847 0.164
C -3.389 3.484 -1.066
C -2.360 2.556 -1.128
H 2.587 1.598 -1.568
H 1.770 1.817 -0.017
H 3.227 0.813 -0.115
H 2.513 -0.434 -2.675
H 3.107 -1.335 -1.284
H 1.916 -2.845 -2.804
H 0.476 -1.832 -2.742
H 1.751 -3.260 -0.364
H 0.253 -3.745 -1.140
H -0.857 -1.697 -0.498
H -0.937 -2.020 1.891
H -0.332 -3.582 1.346
H 1.862 -3.087 2.136
H 1.014 -1.950 3.169
H 2.810 -1.363 0.916
H 2.093 -0.211 2.039
H -0.466 0.875 -1.037
H -2.007 1.892 2.177
H -3.840 3.544 2.283
H -4.732 4.569 0.215
H -3.766 3.922 -1.979
H -1.941 2.273 -2.085

## CN1CCC[C@H]2CCC[C@@]21C(=O)Nc1ccccc1, C16H22N2O

Vibrational wavenumbers, cm⁻¹: 28, 36, 85, 90, 139, 159, 173, 190, 207, 222, 231, 276, 291, 306, 353, 387, 400, 414, 436, 442, 465, 517, 540, 575, 592, 612, 625, 637, 700, 730, 759, 769, 783, 820, 837, 848, 866, 878, 891, 915, 920, 922, 937, 984, 984, 1004, 1015, 1021, 1032, 1038, 1050, 1073, 1089, 1107, 1113, 1126, 1146, 1162, 1171, 1173, 1197, 1208, 1222, 1234, 1243, 1249, 1266, 1268, 1298, 1320, 1324, 1337, 1341, 1351, 1355, 1356, 1374, 1386, 1396, 1412, 1458, 1475, 1488, 1490, 1496, 1497, 1506, 1509, 1515, 1523, 1533, 1567, 1639, 1653, 1740, 2982, 2993, 3025, 3029, 3040, 3054, 3062, 3074, 3076, 3085, 3088, 3091, 3102, 3118, 3130, 3135, 3168, 3185, 3194, 3209, 3252, 3524
Zero-point energy: 226.1 kcal/mol
Entropy at 298.15 K (vibrations below 60 cm^-1 counted as 60): 532.0 J/(mol K)
Rotational constants (GHz): 0.720, 0.241, 0.222

41
CN1CCC[C@H]2CCC[C@@]21C(=O)Nc1ccccc1 C16H22N2O
C -2.703 -1.103 1.202
N -1.617 -0.260 0.729
C -2.090 1.062 0.277
C -2.791 1.079 -1.083
C -1.906 0.464 -2.170
C -1.482 -0.909 -1.687
C -0.601 -1.808 -2.557
C 0.159 -2.707 -1.546
C -0.359 -2.314 -0.149
C -0.774 -0.845 -0.324
C 0.539 -0.031 -0.372
O 1.167 0.161 -1.399
N 0.939 0.364 0.868
C 2.103 1.046 1.245
C 2.251 1.341 2.604
C 3.379 2.005 3.060
C 4.377 2.384 2.168
C 4.227 2.090 0.819
C 3.101 1.424 0.345
H -2.303 -1.972 1.720
H -3.384 -1.453 0.417
H -3.289 -0.530 1.919
H -1.220 1.722 0.227
H -2.748 1.458 1.052
H -3.050 2.112 -1.324
H -3.730 0.523 -1.024
H -1.024 1.085 -2.343
H -2.449 0.396 -3.114
H -2.402 -1.470 -1.483
H 0.100 -1.215 -3.138
H -1.209 -2.393 -3.247
H 1.228 -2.515 -1.615
H 0.004 -3.768 -1.734
H 0.375 -2.464 0.642
H -1.245 -2.902 0.094
H 0.234 0.199 1.574
H 1.477 1.043 3.299
H 3.478 2.223 4.115
H 5.258 2.900 2.521
H 4.995 2.380 0.116
H 2.987 1.199 -0.702

## CN1CCC[C@H]2NCN[C@@H]3NCC[C@@]321, C10H20N4

Vibrational wavenumbers, cm⁻¹: 64, 112, 142, 173, 192, 227, 238, 285, 312, 353, 381, 392, 411, 477, 486, 513, 526, 571, 585, 634, 694, 712, 722, 744, 841, 847, 855, 894, 911, 944, 958, 968, 1002, 1014, 1043, 1068, 1076, 1096, 1102, 1123, 1133, 1137, 1156, 1167, 1177, 1188, 1212, 1216, 1238, 1241, 1263, 1291, 1303, 1320, 1327, 1354, 1360, 1370, 1373, 1380, 1393, 1402, 1405, 1416, 1456, 1466, 1480, 1486, 1497, 1502, 1503, 1509, 1510, 1519, 1522, 1544, 2927, 2965, 3018, 3036, 3038, 3041, 3049, 3052, 3057, 3069, 3071, 3086, 3088, 3096, 3112, 3116, 3144, 3492, 3543, 3586
Zero-point energy: 196.0 kcal/mol
Entropy at 298.15 K (vibrations below 60 cm^-1 counted as 60): 444.0 J/(mol K)
Rotational constants (GHz): 0.956, 0.719, 0.629

34
CN1CCC[C@H]2NCN[C@@H]3NCC[C@@]321 C10H20N4
C -1.146 -0.245 -2.337
N -0.044 -0.321 -1.388
C 0.605 -1.625 -1.529
C 1.908 -1.689 -0.757
C 1.662 -1.357 0.705
C 0.922 -0.033 0.836
N 1.807 1.078 0.492
C 1.139 2.336 0.766
N -0.141 2.532 0.098
C -1.032 1.393 0.162
N -1.754 1.348 1.436
C -1.902 -0.043 1.879
C -1.462 -0.886 0.678
C -0.387 -0.014 0.009
H -0.751 -0.454 -3.330
H -1.583 0.748 -2.364
H -1.946 -0.971 -2.138
H 0.793 -1.782 -2.591
H -0.063 -2.439 -1.200
H 2.618 -0.982 -1.191
H 2.346 -2.683 -0.857
H 1.068 -2.153 1.160
H 2.598 -1.287 1.259
H 0.657 0.112 1.886
H 2.002 1.030 -0.503
H 0.983 2.389 1.846
H 1.790 3.161 0.486
H 0.017 2.766 -0.873
H -1.761 1.537 -0.635
H -1.307 1.942 2.116
H -2.936 -0.253 2.155
H -1.281 -0.265 2.751
H -1.115 -1.874 0.975
H -2.303 -1.020 -0.005